Conformers (computed, gas phase, atoms numbered as in the SMILES, hydrogens last, from a machine-learned potential, ±0.1 kcal/mol)

O=C(O)[C@H]1CNC[C@H](O)C1:

| conformer | shape | relative energy (kcal/mol) |
| --- | --- | --- |
| 1 | O1-C2-O3-H11 0°; O1-C2-C4-C5 -8°; C7-C8-O9-H19 -35°; C2 on C4 equatorial; O9 on C8 axial; hydrogen bond O9-H···N6 2.24 Å | 0.00 |
| 2 | O1-C2-O3-H11 1°; O1-C2-C4-C5 -110°; C7-C8-O9-H19 -180°; C2 on C4 equatorial; O9 on C8 axial | 1.57 |
| 3 | O1-C2-O3-H11 1°; O1-C2-C4-C5 -105°; C7-C8-O9-H19 65°; C2 on C4 equatorial; O9 on C8 axial | 1.71 |
| 4 | O1-C2-O3-H11 0°; O1-C2-C4-C5 -9°; C7-C8-O9-H19 -180°; C2 on C4 equatorial; O9 on C8 axial | 2.03 |
| 5 | O1-C2-O3-H11 -1°; O1-C2-C4-C5 111°; C7-C8-O9-H19 -179°; C2 on C4 equatorial; O9 on C8 axial | 2.52 |

O=C(O)[C@H]1CNC[C@H]2OCC[C@H](C(=O)c3nnsn3)[C@H]21:

| conformer | shape | relative energy (kcal/mol) |
| --- | --- | --- |
| 1 | O1-C2-O3-H21 -1°; O1-C2-C4-C5 -28°; C11-C12-C13-O14 -112°; C12-C13-C15-N16 -166°; C2 on C4 axial; O9 on C8 axial; C12 on C20 equatorial; C7 on C8 equatorial; C13 on C12 axial; C4 on C20 axial | 0.00 |
| 2 | O1-C2-O3-H21 1°; O1-C2-C4-C5 178°; C11-C12-C13-O14 -14°; C12-C13-C15-N16 1° | 1.98 |
| 3 | O1-C2-O3-H21 -3°; O1-C2-C4-C5 -44°; C11-C12-C13-O14 -93°; C12-C13-C15-N16 179° | 2.04 |
| 4 | O1-C2-O3-H21 -2°; O1-C2-C4-C5 -32°; C11-C12-C13-O14 -103°; C12-C13-C15-N16 5°; hydrogen bond N6-H···O1 2.29 Å | 2.90 |

O=C(O)[C@H]1CNC[C@H]2OCC[C@H](C(=O)c3nnsn3)[C@@H]21:

| conformer | shape | relative energy (kcal/mol) |
| --- | --- | --- |
| 1 | O1-C2-O3-H21 0°; O1-C2-C4-C5 156°; C11-C12-C13-O14 -91°; C12-C13-C15-N16 176°; C2 on C4 equatorial; O9 on C8 equatorial; C12 on C20 equatorial; C7 on C8 equatorial; C13 on C12 axial; C4 on C20 equatorial | 0.00 |
| 2 | O1-C2-O3-H21 178°; O1-C2-C4-C5 -49°; C11-C12-C13-O14 -108°; C12-C13-C15-N16 -171°; C2 on C4 equatorial; O9 on C8 equatorial; C12 on C20 equatorial; C7 on C8 equatorial; C13 on C12 axial; C4 on C20 equatorial | 4.40 |
| 3 | O1-C2-O3-H21 -1°; O1-C2-C4-C5 -126°; C11-C12-C13-O14 -76°; C12-C13-C15-N16 -16° | 4.88 |
| 4 | O1-C2-O3-H21 -2°; O1-C2-C4-C5 -118°; C11-C12-C13-O14 -66°; C12-C13-C15-N16 164° | 5.19 |

O=C(O)[C@H]1CNC[C@@H]2OCC[C@H](C(=O)c3nnsn3)[C@H]21:

| conformer | shape | relative energy (kcal/mol) |
| --- | --- | --- |
| 1 | O1-C2-O3-H21 176°; O1-C2-C4-C5 151°; C11-C12-C13-O14 -89°; C12-C13-C15-N16 173°; C2 on C4 axial; O9 on C8 equatorial; C12 on C20 equatorial; C7 on C8 equatorial; C13 on C12 equatorial; C4 on C20 equatorial; hydrogen bond O3-H···N6 1.81 Å | 0.00 |
| 2 | O1-C2-O3-H21 1°; O1-C2-C4-C5 -126°; C11-C12-C13-O14 -100°; C12-C13-C15-N16 -177°; C2 on C4 axial; O9 on C8 equatorial; C12 on C20 equatorial; C7 on C8 equatorial; C13 on C12 equatorial; C4 on C20 equatorial | 3.17 |